Computed forces (±0.2 kcal/mol/Å), one bond to hydrogen stretched or pressed. Atoms in the order of the SMILES, hydrogens last

molecule                            bond     relaxed length (Å)  length (Å)  force on H, away from its neighbour (kcal/mol/Å)  energy above the relaxed shape (kcal/mol)
Oc1cc(C2CCC2)[nH]n1                 N9–H20   1.002               0.921       114.0                                             4.2
C/C(=C\CC(=O)O)C(N)=O               C4–H16   1.087               0.957       148.8                                             8.5
C=C[C@H](C#N)S/C=C/C(C)C            C7–H16   1.085               1.410       -105.5                                            23.3
CN(C)C(=C=O)Cc1ccc(N)cc1            N12–H26  1.007               0.926       109.8                                             4.1
CP(C)[C@H]1[C@H]2[C@H](CCl)[C@H]21  C3–H15   1.090               1.417       -103.8                                            23.0
C=C[C@H](N)OC(=O)CB(O)O             N4–H16   1.009               0.888       185.8                                             9.9
C=CC[C@H](C#N)CCC(=O)O              C3–H16   1.092               0.960       146.1                                             8.4